Vibrations (calculated, gas phase, harmonic):

**COC(=O)c1cc(N[C@]2(P(C)C)CN2)n[nH]1, C9H15N4O2P**

Vibrational wavenumbers, cm⁻¹: 33, 40, 50, 71, 85, 109, 143, 151, 162, 188, 204, 209, 233, 254, 304, 312, 320, 337, 370, 380, 403, 444, 508, 532, 553, 651, 657, 700, 713, 730, 778, 782, 812, 826, 832, 863, 871, 914, 922, 968, 974, 986, 999, 1009, 1056, 1106, 1129, 1152, 1186, 1199, 1223, 1254, 1262, 1292, 1311, 1321, 1328, 1344, 1386, 1463, 1467, 1473, 1477, 1482, 1484, 1497, 1501, 1508, 1516, 1554, 1616, 1775, 3029, 3031, 3068, 3120, 3122, 3126, 3127, 3128, 3151, 3184, 3226, 3288, 3479, 3590, 3674
Zero-point energy: 6.763 eV
Entropy at 298.15 K (vibrations below 60 cm^-1 counted as 60): 558.0 J/(mol K)
Rotational constants (GHz): 0.914, 0.235, 0.219

**C1CC[C@H]2[C@@H](C1)C[C@H]2CNC1CC1, C12H21N**

Vibrational wavenumbers, cm⁻¹: 38, 44, 82, 109, 150, 164, 198, 255, 305, 334, 370, 405, 424, 458, 466, 527, 614, 645, 763, 770, 791, 798, 817, 840, 852, 872, 900, 905, 935, 954, 958, 964, 1001, 1023, 1041, 1049, 1067, 1072, 1084, 1102, 1121, 1137, 1144, 1149, 1169, 1184, 1198, 1203, 1215, 1227, 1245, 1254, 1266, 1272, 1279, 1306, 1319, 1346, 1347, 1366, 1374, 1385, 1396, 1401, 1412, 1431, 1459, 1480, 1484, 1490, 1494, 1500, 1510, 1515, 1520, 2962, 3015, 3015, 3022, 3032, 3041, 3044, 3047, 3053, 3060, 3062, 3075, 3076, 3076, 3082, 3107, 3149, 3154, 3239, 3251, 3505
Zero-point energy: 8.543 eV
Entropy at 298.15 K (vibrations below 60 cm^-1 counted as 60): 462.5 J/(mol K)
Rotational constants (GHz): 2.219, 0.324, 0.307